**Calculated geometry (isolated molecules, Å, at the energy minimum)**

28
C9H10F4N2O3
C 1.3672 -0.5934 0.6147
H 0.1519 -0.4579 3.2156
H 1.5660 0.5953 3.1156
C 1.0459 -2.0162 1.0558
O -0.1841 1.5849 3.2929
N 0.7485 -0.3111 -2.9909
F 1.6822 -2.9061 0.2580
H -0.9412 1.8530 -0.2731
H 2.4045 -0.4008 0.8970
H -1.7637 -0.8741 -1.3556
F -1.3143 2.0390 -2.7479
C 0.4524 0.4410 1.2825
C 1.2577 -0.4875 -0.8677
C -1.2135 0.0653 -1.4564
C -1.4154 0.8744 -0.1777
H 0.7372 1.4315 0.9148
H -1.1020 1.4604 3.0396
F 1.5119 -2.2110 2.3159
H -1.6754 0.2763 -3.5887
O 2.3556 -0.7092 -1.5964
H -0.0197 -2.2376 1.0431
C 0.5322 0.4750 2.7977
C 0.2289 -0.2297 -1.7152
F -3.1651 0.9203 -2.4318
N 1.9741 -0.5821 -2.9549
H -2.4801 1.0159 -0.0094
C -1.8284 0.7868 -2.6420
O -0.9131 0.1975 0.9644
SMILES: OC[C@@H]1OC[C@@H](C(F)F)c2nnoc2[C@@H]1C(F)F

28
C9H10F4N2O3
C -1.7477 1.1370 -0.0055
F -2.6776 3.1910 -0.6503
H 2.4807 -0.2697 2.1078
F -2.0044 1.8500 -2.2404
C 1.3814 -2.4827 -0.1962
H -2.2379 1.2686 0.9629
C -0.7894 -1.2938 -0.1492
C -1.7209 -0.3207 -0.3300
C -0.3526 1.7439 0.0744
N -2.6395 -2.1715 -1.0049
O 3.1586 1.3604 1.0159
C 2.6216 0.0600 1.0730
H -3.6032 1.4890 -1.1192
F 1.8458 -2.1003 -1.4130
O 0.4780 1.0084 0.9568
H 2.4864 1.9480 1.3707
H 1.4472 0.2684 -0.7045
C 1.2872 0.0113 0.3451
C 0.5854 -1.3495 0.4411
F 2.4592 -2.7778 0.5743
H 0.0972 1.7885 -0.9188
N -2.8356 -0.9436 -0.8577
C -2.5964 1.8850 -1.0185
H 0.4801 -1.6051 1.4999
H 0.8027 -3.3929 -0.3249
H 3.3389 -0.6007 0.5970
H -0.4221 2.7547 0.4687
O -1.3230 -2.4559 -0.5545
SMILES: OC[C@@H]1OC[C@@H](C(F)F)c2nnoc2[C@H]1C(F)F